Calculated bond lengths and angles (isolated molecules, atoms numbered as in the SMILES, hydrogens last)

NC(=O)[C@@H]1CC[C@@H](CC(=O)O)C1

bond: length (Å)
N1-C2: 1.363
C2=O3: 1.216
C2-C4: 1.515
C4-C5: 1.558
C5-C6: 1.528
C6-C7: 1.526
C7-C8: 1.515
C8-C9: 1.503
C9=O10: 1.203
C9-O11: 1.351
C7-C12: 1.529
C12-C4: 1.537
N1-H13: 1.002
N1-H14: 1.004
C4-H15: 1.091
C5-H16: 1.091
C5-H17: 1.089
C6-H18: 1.095
C6-H19: 1.088
C7-H20: 1.092
C8-H21: 1.093
C8-H22: 1.093
O11-H23: 0.965
C12-H24: 1.093
C12-H25: 1.088

angle: value (degrees)
N1-C2-O3: 121.9
N1-C2-C4: 114.8
O3-C2-C4: 123.3
C2-C4-C5: 109.5
C2-C4-C12: 112.1
C5-C4-C12: 105.5
C4-C5-C6: 105.0
C5-C6-C7: 103.0
C6-C7-C8: 114.9
C6-C7-C12: 102.5
C8-C7-C12: 112.8
C7-C8-C9: 113.7
C8-C9-O10: 126.4
C8-C9-O11: 111.3

CC(C)CC(=O)C(=O)CCc1ccccc1

bond: length (Å)
C1-C2: 1.524
C2-C3: 1.523
C2-C4: 1.538
C4-C5: 1.499
C5=O6: 1.212
C5-C7: 1.536
C7=O8: 1.212
C7-C9: 1.510
C9-C10: 1.531
C10-C11: 1.507
C11:C12: 1.396
C12:C13: 1.390
C13:C14: 1.391
C14:C15: 1.390
C15:C16: 1.392
C16:C11: 1.395
C1-H17: 1.089
C1-H18: 1.092
C1-H19: 1.091
C2-H20: 1.092
C3-H21: 1.091
C3-H22: 1.090
C3-H23: 1.090
C4-H24: 1.090
C4-H25: 1.091
C9-H26: 1.088
C9-H27: 1.093
C10-H28: 1.089
C10-H29: 1.090
C12-H30: 1.083
C13-H31: 1.081
C14-H32: 1.081
C15-H33: 1.081
C16-H34: 1.082

angle: value (degrees)
C1-C2-C3: 111.0
C1-C2-C4: 111.3
C3-C2-C4: 109.3
C2-C4-C5: 112.0
C4-C5-O6: 124.5
C4-C5-C7: 116.9
O6-C5-C7: 118.6
C5-C7-O8: 119.3
C5-C7-C9: 117.7
O8-C7-C9: 123.0
C7-C9-C10: 110.7
C9-C10-C11: 111.4
C10-C11-C12: 120.4
C10-C11-C16: 120.9

NN[C@@H]1SC[C@@H](NO/C=N/O)S1

bond: length (Å)
N1-N2: 1.419
N2-C3: 1.445
C3-S4: 1.825
S4-C5: 1.802
C5-C6: 1.518
C6-N7: 1.464
N7-O8: 1.447
O8-C9: 1.346
C9=N10: 1.270
N10-O11: 1.408
C6-S12: 1.804
S12-C3: 1.820
N1-H13: 1.019
N1-H14: 1.011
N2-H15: 1.011
C3-H16: 1.089
C5-H17: 1.089
C5-H18: 1.089
C6-H19: 1.093
N7-H20: 1.018
C9-H21: 1.083
O11-H22: 0.959

angle: value (degrees)
N1-N2-C3: 114.4
N2-C3-S4: 117.2
N2-C3-S12: 107.3
S4-C3-S12: 108.5
C3-S4-C5: 94.1
S4-C5-C6: 107.9
C5-C6-N7: 110.6
C5-C6-S12: 108.8
N7-C6-S12: 108.1
C6-N7-O8: 107.0
N7-O8-C9: 114.3
O8-C9-N10: 122.5
C9-N10-O11: 109.6
C6-S12-C3: 98.6

NN[C@@H]1SC[C@@H](NO/C=N\O)S1

bond: length (Å)
N1-N2: 1.420
N2-C3: 1.439
C3-S4: 1.849
S4-C5: 1.808
C5-C6: 1.521
C6-N7: 1.461
N7-O8: 1.435
O8-C9: 1.352
C9=N10: 1.269
N10-O11: 1.407
C6-S12: 1.809
S12-C3: 1.815
N1-H13: 1.011
N1-H14: 1.018
N2-H15: 1.011
C3-H16: 1.089
C5-H17: 1.087
C5-H18: 1.089
C6-H19: 1.093
N7-H20: 1.015
C9-H21: 1.078
O11-H22: 0.959

angle: value (degrees)
N1-N2-C3: 114.2
N2-C3-S4: 116.0
N2-C3-S12: 106.3
S4-C3-S12: 109.6
C3-S4-C5: 96.9
S4-C5-C6: 109.2
C5-C6-N7: 113.3
C5-C6-S12: 107.3
N7-C6-S12: 115.9
C6-N7-O8: 109.0
N7-O8-C9: 110.3
O8-C9-N10: 123.1
C9-N10-O11: 110.8
C6-S12-C3: 97.9

NN[C@@H]1SC[C@H](NO/C=N/O)S1

bond: length (Å)
N1-N2: 1.421
N2-C3: 1.444
C3-S4: 1.842
S4-C5: 1.818
C5-C6: 1.518
C6-N7: 1.468
N7-O8: 1.445
O8-C9: 1.347
C9=N10: 1.270
N10-O11: 1.407
C6-S12: 1.797
S12-C3: 1.805
N1-H13: 1.019
N1-H14: 1.011
N2-H15: 1.013
C3-H16: 1.089
C5-H17: 1.087
C5-H18: 1.088
C6-H19: 1.093
N7-H20: 1.019
C9-H21: 1.083
O11-H22: 0.959

angle: value (degrees)
N1-N2-C3: 113.5
N2-C3-S4: 115.5
N2-C3-S12: 111.5
S4-C3-S12: 107.2
C3-S4-C5: 97.8
S4-C5-C6: 110.8
C5-C6-N7: 111.0
C5-C6-S12: 109.2
N7-C6-S12: 107.1
C6-N7-O8: 108.0
N7-O8-C9: 114.1
O8-C9-N10: 122.3
C9-N10-O11: 109.7
C6-S12-C3: 94.7

NN[C@@H]1SC[C@H](NO/C=N\O)S1

bond: length (Å)
N1-N2: 1.424
N2-C3: 1.433
C3-S4: 1.811
S4-C5: 1.800
C5-C6: 1.524
C6-N7: 1.463
N7-O8: 1.449
O8-C9: 1.352
C9=N10: 1.270
N10-O11: 1.406
C6-S12: 1.802
S12-C3: 1.857
N1-H13: 1.015
N1-H14: 1.009
N2-H15: 1.015
C3-H16: 1.086
C5-H17: 1.088
C5-H18: 1.089
C6-H19: 1.090
N7-H20: 1.019
C9-H21: 1.079
O11-H22: 0.959

angle: value (degrees)
N1-N2-C3: 109.6
N2-C3-S4: 107.2
N2-C3-S12: 115.1
S4-C3-S12: 108.9
C3-S4-C5: 96.3
S4-C5-C6: 107.7
C5-C6-N7: 114.6
C5-C6-S12: 107.4
N7-C6-S12: 109.0
C6-N7-O8: 105.9
N7-O8-C9: 109.4
O8-C9-N10: 123.4
C9-N10-O11: 110.9
C6-S12-C3: 97.8